Vibrations (calculated, gas phase, harmonic)

**Cc1cccc(/C=C/CC#N)c1, C11H11N**

Frequencies (harmonic, cm-1): 8, 25, 74, 81, 158, 164, 206, 277, 300, 330, 357, 437, 442, 523, 545, 568, 682, 697, 772, 793, 814, 876, 899, 920, 949, 966, 991, 1000, 1014, 1021, 1048, 1065, 1118, 1190, 1198, 1240, 1262, 1300, 1325, 1345, 1356, 1376, 1418, 1456, 1474, 1497, 1504, 1533, 1636, 1653, 1712, 2302, 3040, 3046, 3081, 3108, 3130, 3150, 3161, 3173, 3176, 3188, 3202
Zero-point energy: 117.7 kcal/mol
Entropy at 298.15 K (vibrations below 60 cm^-1 counted as 60): 451.4 J/(mol K)
Rotational constants (GHz): 2.094, 0.432, 0.360

**Cc1cccc(/C=C/CC(F)(F)F)c1, C11H11F3**

Frequencies (harmonic, cm-1): 14, 30, 46, 49, 77, 134, 201, 220, 257, 290, 315, 370, 411, 441, 475, 527, 542, 549, 556, 637, 660, 704, 755, 785, 832, 870, 893, 920, 926, 969, 991, 996, 1014, 1030, 1065, 1080, 1117, 1148, 1181, 1185, 1190, 1266, 1286, 1299, 1318, 1333, 1351, 1357, 1405, 1418, 1467, 1476, 1496, 1506, 1526, 1631, 1657, 1712, 3040, 3062, 3107, 3123, 3128, 3139, 3171, 3173, 3179, 3180, 3201
Zero-point energy: 122.2 kcal/mol
Entropy at 298.15 K (vibrations below 60 cm^-1 counted as 60): 488.3 J/(mol K)
Rotational constants (GHz): 1.634, 0.257, 0.234

**Cc1cccc(/C=C\CC(F)(F)F)c1, C11H11F3**

Frequencies (harmonic, cm-1): 13, 35, 47, 52, 115, 123, 212, 219, 239, 343, 379, 408, 422, 458, 472, 527, 544, 546, 556, 652, 675, 717, 740, 761, 815, 863, 913, 928, 934, 953, 995, 1000, 1016, 1018, 1049, 1066, 1115, 1140, 1180, 1183, 1191, 1254, 1270, 1289, 1313, 1323, 1347, 1386, 1418, 1446, 1459, 1481, 1497, 1504, 1527, 1630, 1654, 1702, 3040, 3066, 3107, 3128, 3135, 3150, 3173, 3179, 3180, 3190, 3200
Zero-point energy: 122.5 kcal/mol
Entropy at 298.15 K (vibrations below 60 cm^-1 counted as 60): 480.9 J/(mol K)
Rotational constants (GHz): 1.240, 0.379, 0.314

**Cc1cccc(/C=C/CC2CC2)c1, C13H16**

Frequencies (harmonic, cm-1): 19, 23, 48, 66, 91, 137, 205, 226, 249, 302, 314, 391, 408, 442, 499, 530, 560, 623, 702, 750, 773, 787, 816, 835, 843, 894, 909, 922, 934, 954, 989, 994, 1004, 1014, 1031, 1048, 1064, 1074, 1094, 1116, 1138, 1156, 1183, 1188, 1203, 1225, 1251, 1276, 1300, 1311, 1332, 1349, 1370, 1417, 1418, 1466, 1472, 1482, 1496, 1505, 1518, 1526, 1630, 1656, 1706, 3010, 3039, 3066, 3105, 3127, 3132, 3139, 3146, 3146, 3161, 3171, 3175, 3178, 3198, 3226, 3240
Zero-point energy: 158.0 kcal/mol
Entropy at 298.15 K (vibrations below 60 cm^-1 counted as 60): 479.1 J/(mol K)
Rotational constants (GHz): 1.898, 0.303, 0.266

**Cc1cccc(/C=C/CC=O)c1, C11H12O**

Frequencies (harmonic, cm-1): 24, 33, 42, 84, 92, 132, 210, 261, 286, 322, 377, 442, 450, 509, 529, 558, 622, 703, 750, 787, 844, 851, 895, 924, 936, 980, 991, 997, 1014, 1030, 1065, 1071, 1105, 1121, 1184, 1189, 1214, 1271, 1289, 1308, 1331, 1350, 1362, 1413, 1418, 1465, 1469, 1496, 1505, 1526, 1630, 1656, 1700, 1780, 2925, 3040, 3040, 3107, 3111, 3129, 3135, 3159, 3172, 3175, 3179, 3200
Zero-point energy: 124.3 kcal/mol
Entropy at 298.15 K (vibrations below 60 cm^-1 counted as 60): 461.4 J/(mol K)
Rotational constants (GHz): 2.090, 0.378, 0.329